# Molecules in contact (calculated, isolated molecules, best geometry found, against the relaxed molecules far apart, machine-learned potential, ±0.1 kcal/mol)

pair                          energy gained on contact (kcal/mol)  closest contact
C=C(C)C(C)=N with ClC(Cl)Cl   6.9                                  N···H 2.13 Å
C[P@@H]C(F)(F)F with c1ccoc1  3.5                                  H···C 2.74 Å
FC1C=C1 with CNC              3.5                                  H···N 2.44 Å
NCCC(=O)Br with c1ccoc1       4.9                                  N···H 2.57 Å